Effects of one substituent, calculated (gas phase, 298.15 K, ±0.02 eV):

Bond dissociation enthalpy:

substituent: molecule | product | bond dissociation enthalpy (eV)
- methoxy: COCOc1cccc(Cl)c1 | COCOc1cc[c]c(Cl)c1 + [H] | 5.002
- cyclopropyl: Clc1cccc(OCC2CC2)c1 | Clc1[c]ccc(OCC2CC2)c1 + [H] | 5.006
- ethynyl: C#CCOc1cccc(Cl)c1 | C#CCOc1cc[c]c(Cl)c1 + [H] | 5.006
- formyl: O=CCOc1cccc(Cl)c1 | O=CCOc1cc[c]c(Cl)c1 + [H] | 5.011
- nitro: O=[N+]([O-])COc1cccc(Cl)c1 | O=[N+]([O-])COc1cc[c]c(Cl)c1 + [H] | 5.014

substituent: molecule | product | bond dissociation enthalpy (eV)
- ethyl: CCCOC(=O)CC=O | CCCO[C]=O + [CH2]C=O | 3.656
- chloro: O=CCC(=O)OCCl | [CH2]C=O + O=[C]OCCl | 3.686
- hydroxymethyl: O=CCC(=O)OCCO | [CH2]C=O + O=[C]OCCO | 3.743
- formyl: O=CCOC(=O)CC=O | O=[C]OCC=O + [CH2]C=O | 3.749
- nitro: O=CCC(=O)OC[N+](=O)[O-] | [CH2]C=O + O=[C]OC[N+](=O)[O-] | 3.800

Deprotonation enthalpy:

substituent: molecule | product | deprotonation enthalpy (eV)
- nitro: C=CC[N+](=O)[O-] | C=C[CH-][N+](=O)[O-] | 14.862
- formyl: C=CCC=O | C=C[CH-]C=O | 15.127
- methylsulfonyl: C=CCS(C)(=O)=O | C=C[CH-]S(C)(=O)=O | 15.352
- carbamoyl: C=CCC(N)=O | C=C[CH-]C(N)=O | 15.559
- methylsulfinyl: C=CCS(C)=O | C=C[CH-]S(C)=O | 15.756